Geometry and vibrations, computed (gas phase, Å, at the energy minimum):

COc1ccc(/C=C\O)cc1, C9H10O2

21
COc1ccc(/C=C\O)cc1 C9H10O2
H 0.05 -2.35 0.13
C 0.93 -0.65 3.49
C 0.10 -1.28 -0.01
C -0.33 0.66 -1.36
C 0.64 -0.50 1.01
C -1.38 0.52 -3.48
C -0.38 -0.72 -1.19
H -2.24 -0.03 -3.10
H -1.70 1.21 -4.25
C 0.22 1.46 -0.37
O 0.22 0.46 3.82
H 1.67 -2.05 2.17
H -0.66 -0.19 -3.90
H -0.79 -1.37 -1.95
H 1.18 1.52 1.54
H 1.31 -1.15 4.36
O -0.78 1.31 -2.47
H -0.19 0.82 3.02
H 0.28 2.53 -0.53
C 1.13 -1.12 2.25
C 0.71 0.89 0.80

Harmonic vibrations (cm^-1): 47, 85, 112, 160, 218, 254, 288, 347, 403, 421, 469, 513, 518, 583, 640, 679, 727, 751, 796, 830, 846, 871, 950, 957, 988, 1030, 1055, 1084, 1129, 1183, 1196, 1212, 1225, 1232, 1288, 1326, 1337, 1367, 1437, 1450, 1480, 1507, 1518, 1556, 1618, 1661, 1701, 3022, 3090, 3159, 3173, 3180, 3189, 3206, 3220, 3225, 3781
Zero-point energy: 107.6 kcal/mol
Entropy at 298.15 K (vibrations below 60 cm^-1 counted as 60): 413.5 J/(mol K)
Rotational constants (GHz): 3.369, 0.545, 0.492

N#C/C=C\O, C3H3NO

8
N#C/C=C\O C3H3NO
C -0.33 -0.79 0.46
N 0.57 2.14 -1.04
H 1.51 -0.97 -0.55
O -1.40 -0.08 0.84
C 0.68 -0.33 -0.29
H -1.33 0.82 0.51
C 0.67 1.02 -0.73
H -0.36 -1.81 0.81

Harmonic vibrations (cm^-1): 134, 294, 432, 518, 618, 727, 741, 958, 976, 1104, 1239, 1384, 1425, 1678, 2264, 3230, 3253, 3745
Zero-point energy: 35.3 kcal/mol
Entropy at 298.15 K (vibrations below 60 cm^-1 counted as 60): 296.8 J/(mol K)
Rotational constants (GHz): 12.933, 3.853, 2.968

NC(=O)/C=C\O, C3H5NO2

11
NC(=O)/C=C\O C3H5NO2
O 0.56 0.59 -1.38
H -2.37 -0.25 -0.54
C 1.14 -0.21 1.22
H -1.81 0.38 -2.05
O 2.21 0.22 0.57
C -0.35 0.16 -0.65
N -1.62 0.08 -1.12
C -0.11 -0.28 0.71
H -0.91 -0.65 1.33
H 1.88 0.48 -0.33
H 1.36 -0.53 2.23

Harmonic vibrations (cm^-1): 89, 122, 272, 372, 405, 545, 564, 745, 774, 789, 910, 924, 1016, 1086, 1119, 1270, 1352, 1430, 1510, 1624, 1672, 1715, 3189, 3224, 3289, 3620, 3762
Zero-point energy: 53.5 kcal/mol
Entropy at 298.15 K (vibrations below 60 cm^-1 counted as 60): 327.6 J/(mol K)
Rotational constants (GHz): 8.625, 2.736, 2.077

O=[N+]([O-])/C=C/O, C2H3NO3

9
O=[N+]([O-])/C=C/O C2H3NO3
O 1.63 -1.40 -0.03
C -0.76 -0.28 0.52
H -2.10 1.06 0.45
O 2.17 0.33 -1.23
H -0.55 -1.25 0.94
O -1.97 0.20 0.85
N 1.40 -0.30 -0.52
H 0.03 1.30 -0.72
C 0.14 0.34 -0.25

Harmonic vibrations (cm^-1): 117, 225, 239, 434, 509, 524, 734, 772, 815, 1004, 1014, 1157, 1260, 1322, 1378, 1405, 1580, 1709, 3242, 3252, 3810
Zero-point energy: 37.9 kcal/mol
Entropy at 298.15 K (vibrations below 60 cm^-1 counted as 60): 317.2 J/(mol K)
Rotational constants (GHz): 11.339, 2.102, 1.773

O/C=C/B(O)O, C2H5BO3

11
O/C=C/B(O)O C2H5BO3
O -0.90 -0.81 1.55
C 0.10 -0.82 -1.17
B -0.27 0.29 1.05
O 0.50 -0.97 -2.45
H 0.31 2.11 1.47
H 0.94 -0.17 -2.74
H 0.77 1.12 -0.84
H -0.40 -1.71 -0.81
O -0.13 1.37 1.88
C 0.26 0.27 -0.40
H -1.18 -0.68 2.45

Harmonic vibrations (cm^-1): 95, 155, 198, 370, 424, 495, 517, 540, 551, 663, 832, 867, 1006, 1008, 1034, 1133, 1190, 1338, 1363, 1415, 1435, 1684, 3121, 3213, 3813, 3868, 3902
Zero-point energy: 51.8 kcal/mol
Entropy at 298.15 K (vibrations below 60 cm^-1 counted as 60): 335.2 J/(mol K)
Rotational constants (GHz): 9.189, 1.817, 1.517

O/C=C/Cl, C2H3ClO

7
O/C=C/Cl C2H3ClO
O -1.35 -0.11 0.87
H -1.06 0.72 -0.95
C -0.53 0.21 -0.16
H -0.84 -0.57 1.55
H 1.32 -0.58 0.54
Cl 1.70 0.39 -1.61
C 0.77 -0.06 -0.24

Harmonic vibrations (cm^-1): 245, 271, 410, 458, 768, 884, 948, 1132, 1225, 1326, 1370, 1694, 3209, 3230, 3826
Zero-point energy: 30.0 kcal/mol
Entropy at 298.15 K (vibrations below 60 cm^-1 counted as 60): 289.4 J/(mol K)
Rotational constants (GHz): 50.185, 2.540, 2.417